**Enthalpies of isomers, computed (gas phase, 298.15 K)**

C9H11NOS (±0.5 kcal/mol):

isomer: relative enthalpy (kcal/mol)
CC(=O)C[C@@H]1N[C@@H]1c1cccs1: 0.0
OCC/N=C/C=C/c1cccs1: 0.3

C12H11NO2 (±0.7 kcal/mol):

CCOC(=O)/C=C/c1ccc(C#N)cc1: 0.0
N#Cc1ccc(/C=C/C(=O)CCO)cc1: 11.0
CO/C=C/C(=O)Cc1ccc(C#N)cc1: 19.4
N#CC/C=C/C(=O)COc1ccccc1: 25.0
N#Cc1ccc(/C=C(\O)C[C@@H]2CO2)cc1: 31.5
C#CCCOC(=O)/C=C/c1ccncc1: 42.7
C#CC/C=C/C(=O)OCc1ccncc1: 46.0
O=[N+]([O-])/C=C/C=C/C=C/c1ccccc1: 82.0
C=C/C=C/C=C/c1ccc([N+](=O)[O-])cc1: 82.3
C=CC=C=CCc1ccc([N+](=O)[O-])cc1: 101.7
C=CCC=C=Cc1ccc([N+](=O)[O-])cc1: 102.5
O=[N+]([O-])c1ccc(C=C=CC2CC2)cc1: 107.7

C21H25NO2 (±1 kcal/mol):

O=C(Nc1ccc2ccccc2c1)[C@@H]1COC[C@H]2CCCCC[C@@H]21: 0.0
CC(C)[C@@H]1CCC[C@@H]1NC(=O)c1cccc(Oc2ccccc2)c1: 5.8
N[C@@H]1CC[C@@H]2CCC[C@@H]2OC[C@H]1C(=O)c1cccc2ccccc12: 19.7

C17H22F3NO (±0.3 kcal/mol):

CC[C@@H]1C[C@H]1/N=C/c1cccc(C(C)(C)C)c1OC(F)(F)F: 0.0
CC[C@@H]1C[C@@H]1/N=C/c1cccc(C(C)(C)C)c1OC(F)(F)F: 0.4
CC[C@@H]1C[C@@H]1/N=C\c1cccc(C(C)(C)C)c1OC(F)(F)F: 4.9
CC[C@@H]1C[C@H]1/N=C\c1cccc(C(C)(C)C)c1OC(F)(F)F: 5.0